Geometry and vibrations of N#C/C=C\C(=O)C[C@@H]1CO1, C7H7NO2, computed (isolated molecules, Å, at the energy minimum):

Vibrational wavenumbers, cm⁻¹: 49, 85, 99, 152, 167, 246, 272, 356, 396, 434, 478, 512, 679, 721, 772, 807, 834, 885, 927, 962, 975, 1005, 1096, 1104, 1168, 1182, 1194, 1241, 1288, 1297, 1333, 1415, 1441, 1487, 1533, 1653, 1727, 2274, 3086, 3114, 3138, 3154, 3184, 3200, 3214
Zero-point energy: 80.5 kcal/mol
Entropy at 298.15 K (vibrations below 60 cm^-1 counted as 60): 405.3 J/(mol K)
Rotational constants (GHz): 1.619, 1.395, 0.893

17
N#C/C=C\C(=O)C[C@@H]1CO1 C7H7NO2
H -3.01 1.24 -0.58
H 0.27 -0.28 -1.36
C -1.50 -0.31 -0.16
H -1.39 1.47 -1.43
H -0.55 -1.85 -1.30
C -1.96 0.98 -0.65
C -0.26 -0.98 -0.72
C 0.60 -1.47 0.42
C 1.91 0.70 0.85
C 1.52 -0.55 1.15
O 0.54 -2.62 0.81
C 1.51 1.47 -0.28
H 2.61 1.20 1.50
H -2.22 -0.99 0.29
N 1.25 2.12 -1.20
H 1.95 -1.01 2.04
O -1.28 0.88 0.60